# Calculated isomers (isolated molecules, 298.15 K, machine-learned potential, ±0.2 kcal/mol)

## C11H21NO2S

isomer: ΔH relative to the lowest isomer listed (kcal/mol)
- CC[C@H]1CCC[C@H]2C[C@@H](S(C)(=O)=O)N[C@@H]12: 0.9
- CC[C@H]1CCC[C@@H]2C[C@H](S(C)(=O)=O)N[C@H]12: 0.2
- CC[C@H]1CCC[C@H]2C[C@H](S(C)(=O)=O)N[C@H]12: 0.0
- CC[C@H]1CCC[C@H]2C[C@H](S(C)(=O)=O)N[C@@H]12: 0.0

## C6H11ClF2N2S

- CS[C@H]1C[C@@H](C(F)(F)Cl)[C@H]1NN: 3.5
- CS[C@H]1C[C@H](C(F)(F)Cl)[C@@H]1NN: 2.4
- CS[C@H]1C[C@H](C(F)(F)Cl)[C@H]1NN: 0.8
- CS[C@H]1C[C@@H](C(F)(F)Cl)[C@@H]1NN: 0.0